Proton affinities, calculated (gas phase, 298.15 K, from a machine-learned potential, ±2 kJ/mol)

FC(F)(F)c1coc(C(F)(F)F)n1:

ion formed: atom; proton affinity (kJ/mol)
FC(F)(F)c1coc(C(F)(F)F)[nH+]1: N; 791.7

FC(F)(F)c1coc(Cc2ccccc2)n1:

FC(F)(F)c1coc(Cc2ccccc2)[nH+]1: N; 887.2

FC(F)(F)c1coc(Cl)n1:

FC(F)(F)c1coc(Cl)[nH+]1: N; 819.2